Conformers (computed, gas phase, atoms numbered as in the SMILES, hydrogens last, ±0.4 kJ/mol)

CP(C)CC=C=Cc1ccc([N+](=O)[O-])cc1:

conformer	shape	relative energy (kJ/mol)
1	C1-P2-C4-C5 -74°; P2-C4-C5-C6 112°; C6-C7-C8-C9 -1°; C10-C11-N12-O13 -1°	0.0
2	C1-P2-C4-C5 171°; P2-C4-C5-C6 -123°; C6-C7-C8-C9 -1°; C10-C11-N12-O13 -180°	0.2
3	C1-P2-C4-C5 173°; P2-C4-C5-C6 -124°; C6-C7-C8-C9 -3°; C10-C11-N12-O13 0°	0.2
4	C1-P2-C4-C5 -47°; P2-C4-C5-C6 -104°; C6-C7-C8-C9 0°; C10-C11-N12-O13 -180°	0.8
5	C1-P2-C4-C5 -53°; P2-C4-C5-C6 -118°; C6-C7-C8-C9 -2°; C10-C11-N12-O13 179°	1.2

C#C[C@]1(C=O)C[C@@](Cl)(CC)C1:

conformer	shape	relative energy (kJ/mol)
1	C2-C3-C4-O5 -135°; C6-C7-C9-C10 170°	0.0
2	C2-C3-C4-O5 179°; C6-C7-C9-C10 169°	3.7
3	C2-C3-C4-O5 141°; C6-C7-C9-C10 52°	7.9